# Calculated conformers (isolated molecules, atoms numbered as in the SMILES, hydrogens last, ±0.004 eV)

## COC(CC(C)(C)C)(OC)SC

conformer	shape	ΔE (eV)
1	C1-O2-C3-C4 175°; O2-C3-C4-C5 -51°; C3-C4-C5-C6 -164°; O2-C3-O9-C10 -178°; O2-C3-S11-C12 -48°	0.000
2	C1-O2-C3-C4 -175°; O2-C3-C4-C5 -69°; C3-C4-C5-C6 160°; O2-C3-O9-C10 -62°; O2-C3-S11-C12 -174°	0.054
3	C1-O2-C3-C4 65°; O2-C3-C4-C5 57°; C3-C4-C5-C6 180°; O2-C3-O9-C10 173°; O2-C3-S11-C12 -56°	0.059
4	C1-O2-C3-C4 76°; O2-C3-C4-C5 43°; C3-C4-C5-C6 -70°; O2-C3-O9-C10 179°; O2-C3-S11-C12 61°	0.083
5	C1-O2-C3-C4 -179°; O2-C3-C4-C5 9°; C3-C4-C5-C6 57°; O2-C3-O9-C10 -61°; O2-C3-S11-C12 55°	0.096

## C=CC(=O)CC(=O)C#CC

conformer	shape	ΔE (eV)
1	C1-C2-C3-O4 -179°; C2-C3-C5-C6 -71°; C3-C5-C6-O7 118°	0.000
2	C1-C2-C3-O4 -179°; C2-C3-C5-C6 -72°; C3-C5-C6-O7 118°	0.001
3	C1-C2-C3-O4 2°; C2-C3-C5-C6 -61°; C3-C5-C6-O7 101°	0.043
4	C1-C2-C3-O4 -4°; C2-C3-C5-C6 63°; C3-C5-C6-O7 -97°	0.043
5	C1-C2-C3-O4 3°; C2-C3-C5-C6 -64°; C3-C5-C6-O7 94°	0.044